## Conformers, computed (gas phase, atoms numbered as in the SMILES, hydrogens last, machine-learned potential, ±0.1 kcal/mol)

### O=C(CS)NCCCO

conformer: shape | ΔE (kcal/mol)
1: O1-C2-C3-S4 169°; C2-C3-S4-H12 -74°; O1-C2-N5-C6 0°; C2-N5-C6-C7 92°; N5-C6-C7-C8 -61°; hydrogen bond O9-H···O1 1.93 Å | 0.00
2: O1-C2-C3-S4 -108°; C2-C3-S4-H12 60°; O1-C2-N5-C6 5°; C2-N5-C6-C7 90°; N5-C6-C7-C8 -61°; hydrogen bond O9-H···O1 1.94 Å | 1.49
3: O1-C2-C3-S4 69°; C2-C3-S4-H12 -51°; O1-C2-N5-C6 -5°; C2-N5-C6-C7 158°; N5-C6-C7-C8 69°; hydrogen bond N5-H···O9 2.07 Å | 4.41
4: O1-C2-C3-S4 60°; C2-C3-S4-H12 -48°; O1-C2-N5-C6 0°; C2-N5-C6-C7 -143°; N5-C6-C7-C8 -64°; hydrogen bond N5-H···O9 2.11 Å | 4.95

### O=C(CS)NCCO

1: O1-C2-C3-S4 -166°; C2-C3-S4-H11 72°; O1-C2-N5-C6 -6°; C2-N5-C6-C7 67°; N5-C6-C7-O8 -85°; hydrogen bond O8-H···O1 1.86 Å | 0.00
2: O1-C2-C3-S4 167°; C2-C3-S4-H11 -73°; O1-C2-N5-C6 -4°; C2-N5-C6-C7 64°; N5-C6-C7-O8 -87°; hydrogen bond O8-H···O1 1.87 Å | 0.03
3: O1-C2-C3-S4 165°; C2-C3-S4-H11 -70°; O1-C2-N5-C6 -7°; C2-N5-C6-C7 -102°; N5-C6-C7-O8 -59° | 1.83
4: O1-C2-C3-S4 73°; C2-C3-S4-H11 -54°; O1-C2-N5-C6 -10°; C2-N5-C6-C7 -107°; N5-C6-C7-O8 -61° | 2.11
5: O1-C2-C3-S4 60°; C2-C3-S4-H11 -47°; O1-C2-N5-C6 5°; C2-N5-C6-C7 93°; N5-C6-C7-O8 63° | 2.51

### O=C(CS)NC[SiH3]

1: O1-C2-C3-S4 -168°; C2-C3-S4-H10 74°; O1-C2-N5-C6 1°; C2-N5-C6-Si7 115° | 0.00
2: O1-C2-C3-S4 169°; C2-C3-S4-H10 -73°; O1-C2-N5-C6 4°; C2-N5-C6-Si7 91° | 0.02
3: O1-C2-C3-S4 168°; C2-C3-S4-H10 -73°; O1-C2-N5-C6 1°; C2-N5-C6-Si7 123° | 0.03